Computed conformers (gas phase, atoms numbered as in the SMILES, hydrogens last, ±0.1 kcal/mol)

C#C[C@@]1(Cl)[C@H](S(=O)(=O)c2ccccc2)C[C@@](Cl)([N+](=O)[O-])[C@@]1(F)C#N

conformer  shape                                                      ΔE (kcal/mol)
1          C3-C5-S6-O7 164°; C5-S6-C9-C10 80°; C15-C16-N18-O19 4°     0.00
2          C3-C5-S6-O7 178°; C5-S6-C9-C10 66°; C15-C16-N18-O19 176°   0.91
3          C3-C5-S6-O7 -86°; C5-S6-C9-C10 96°; C15-C16-N18-O19 -2°    1.06
4          C3-C5-S6-O7 -69°; C5-S6-C9-C10 -80°; C15-C16-N18-O19 175°  1.40
5          C3-C5-S6-O7 180°; C5-S6-C9-C10 -84°; C15-C16-N18-O19 175°  1.79

CN(C)[C@@H]1C[C@@H](C(C)(C)C)OC1=O

conformer  shape                               ΔE (kcal/mol)
1          C1-N2-C4-C5 73°; C5-C6-C7-C8 173°   0.00
2          C1-N2-C4-C5 -73°; C5-C6-C7-C8 -61°  0.18
3          C1-N2-C4-C5 -177°; C5-C6-C7-C8 53°  0.77
4          C1-N2-C4-C5 -71°; C5-C6-C7-C8 61°   1.67

CCC1(C(=O)N[C@@H]2C[C@@H](Cl)CCN[C@@H]2C#N)CC1

conformer  shape                                                                     ΔE (kcal/mol)
1          C1-C2-C3-C4 -71°; C2-C3-C4-O5 172°; C3-C4-N6-C7 -175°; C4-N6-C7-C8 -162°  0.00
2          C1-C2-C3-C4 70°; C2-C3-C4-O5 15°; C3-C4-N6-C7 -170°; C4-N6-C7-C8 -166°    1.56
3          C1-C2-C3-C4 -70°; C2-C3-C4-O5 -9°; C3-C4-N6-C7 180°; C4-N6-C7-C8 -160°    1.59
4          C1-C2-C3-C4 -174°; C2-C3-C4-O5 4°; C3-C4-N6-C7 -178°; C4-N6-C7-C8 -161°   3.23
5          C1-C2-C3-C4 177°; C2-C3-C4-O5 -62°; C3-C4-N6-C7 -174°; C4-N6-C7-C8 -166°  3.89

CCC1(C(=O)N[C@@H]2C[C@H](Cl)CCN[C@H]2C#N)CC1

conformer  shape                                                                    ΔE (kcal/mol)
1          C1-C2-C3-C4 -70°; C2-C3-C4-O5 168°; C3-C4-N6-C7 178°; C4-N6-C7-C8 62°    0.00
2          C1-C2-C3-C4 -73°; C2-C3-C4-O5 172°; C3-C4-N6-C7 179°; C4-N6-C7-C8 -84°   0.08
3          C1-C2-C3-C4 -67°; C2-C3-C4-O5 -42°; C3-C4-N6-C7 178°; C4-N6-C7-C8 -114°  1.96
4          C1-C2-C3-C4 -176°; C2-C3-C4-O5 -7°; C3-C4-N6-C7 170°; C4-N6-C7-C8 66°    3.73

OCCC1=C[C@@H]1c1cccs1

conformer  shape                                                                    ΔE (kcal/mol)
1          H12-O1-C2-C3 -76°; O1-C2-C3-C4 66°; C2-C3-C4-C5 111°; C5-C6-C7-C8 -21°   0.00
2          H12-O1-C2-C3 -56°; O1-C2-C3-C4 64°; C2-C3-C4-C5 -112°; C5-C6-C7-C8 -23°  1.74
3          H12-O1-C2-C3 56°; O1-C2-C3-C4 -64°; C2-C3-C4-C5 -9°; C5-C6-C7-C8 -23°    1.77
4          H12-O1-C2-C3 -63°; O1-C2-C3-C4 -64°; C2-C3-C4-C5 107°; C5-C6-C7-C8 -38°  2.22

Cc1cc(C#Cc2ccccn2)cc2c1CNCC2

conformer  shape                    ΔE (kcal/mol)
1          differs in other angles  0.00
2          differs in other angles  0.10